Computed conformers of CC(=O)N/C(=C\Oc1ccccc1)C1CC1 (gas phase, atoms numbered as in the SMILES, hydrogens last, from a machine-learned potential, ±0.1 kcal/mol)

{"conformer": "1", "shape": "C1-C2-N4-C5 -179°; C2-N4-C5-C6 -162°; C5-C6-O7-C8 -145°; C6-O7-C8-C9 -158°; N4-C5-C14-C15 75°", "energy_above_the_lowest_kcal_per_mol": 0.00}
{"conformer": "2", "shape": "C1-C2-N4-C5 177°; C2-N4-C5-C6 -161°; C5-C6-O7-C8 -144°; C6-O7-C8-C9 24°; N4-C5-C14-C15 77°", "energy_above_the_lowest_kcal_per_mol": 0.05}
{"conformer": "3", "shape": "C1-C2-N4-C5 177°; C2-N4-C5-C6 -161°; C5-C6-O7-C8 -142°; C6-O7-C8-C9 -158°; N4-C5-C14-C15 77°", "energy_above_the_lowest_kcal_per_mol": 0.08}
{"conformer": "4", "shape": "C1-C2-N4-C5 -175°; C2-N4-C5-C6 157°; C5-C6-O7-C8 -136°; C6-O7-C8-C9 22°; N4-C5-C14-C15 -76°", "energy_above_the_lowest_kcal_per_mol": 0.14}